# Calculated electron affinities of radicals (isolated molecules, 298.15 K, from a machine-learned potential, ±0.5 kcal/mol)

radical                   anion                      electron affinity (kcal/mol)
CC(C)C1CCN(C([NH])=O)CC1  CC(C)C1CCN(C([NH-])=O)CC1  60.3